Isomers, calculated (gas phase, 298.15 K)

**C10H10N2O2 (±1 kJ/mol)**

{"isomer": "NC(=O)/C=C/C=N/Oc1ccccc1", "delta_h_relative_to_the_lowest_isomer_listed_kj_per_mol": 0}
{"isomer": "NC(=O)/C=C\\C=N\\Oc1ccccc1", "delta_h_relative_to_the_lowest_isomer_listed_kj_per_mol": 4}
{"isomer": "NC(=O)/C=C/C=N\\Oc1ccccc1", "delta_h_relative_to_the_lowest_isomer_listed_kj_per_mol": 6}
{"isomer": "NC(=O)/C=C\\C=N/Oc1ccccc1", "delta_h_relative_to_the_lowest_isomer_listed_kj_per_mol": 11}

**C8H10O6 (±3 kJ/mol)**

{"isomer": "O=C(O)CCC(=O)/C=C(\\O)CC(=O)O", "delta_h_relative_to_the_lowest_isomer_listed_kj_per_mol": 0}
{"isomer": "CC(=O)CC(=O)OC(=O)CCC(=O)O", "delta_h_relative_to_the_lowest_isomer_listed_kj_per_mol": 12}
{"isomer": "COC(=O)CC(=O)C(=O)CCC(=O)O", "delta_h_relative_to_the_lowest_isomer_listed_kj_per_mol": 69}
{"isomer": "COC(=O)CC(=O)/C=C(\\O)OC(C)=O", "delta_h_relative_to_the_lowest_isomer_listed_kj_per_mol": 85}
{"isomer": "COC(=O)/C=C/C(=O)OCOC(C)=O", "delta_h_relative_to_the_lowest_isomer_listed_kj_per_mol": 104}
{"isomer": "COC(=O)CC(=O)/C=C(\\O)C(=O)OC", "delta_h_relative_to_the_lowest_isomer_listed_kj_per_mol": 119}

**C11H16N2O3S (±3 kJ/mol)**

{"isomer": "CCOC[C@@H](C)c1cc(NC(=O)O)cc(S)n1", "delta_h_relative_to_the_lowest_isomer_listed_kj_per_mol": 0}
{"isomer": "CS(=O)(=O)CNC(=O)NCCc1ccccc1", "delta_h_relative_to_the_lowest_isomer_listed_kj_per_mol": 20}
{"isomer": "CN(C)c1cccc(C(=O)NCS(C)(=O)=O)c1", "delta_h_relative_to_the_lowest_isomer_listed_kj_per_mol": 89}
{"isomer": "CN(C)[C@@H](NC(=O)c1ccccc1)S(C)(=O)=O", "delta_h_relative_to_the_lowest_isomer_listed_kj_per_mol": 100}
{"isomer": "C1CC[C@@H](C[C@@H]2OCOc3snnc32)COC1", "delta_h_relative_to_the_lowest_isomer_listed_kj_per_mol": 280}